Bond dissociation enthalpies, calculated (isolated molecules, 298.15 K, some bonds left out, machine-learned potential, ±0.5 kcal/mol)

**CS(=O)C=CCC=O**

bond	radicals formed	bond dissociation enthalpy (kcal/mol)
C-H	CS(=O)[C]=CCC=O + hydrogen atom, [H]	108.6
C-H	CS(=O)C=[C]CC=O + hydrogen atom, [H]	105.1
C-H	[CH2]S(=O)C=CCC=O + hydrogen atom, [H]	102.4
C-C	[CH]=CS(C)=O + [CH2]C=O	92.8
C-H	CS(=O)C=CC[C]=O + hydrogen atom, [H]	89.4
C-H	CS(=O)C=C[CH]C=O + hydrogen atom, [H]	79.2
C-C	[CH2]C=CS(C)=O + formyl radical, [CH]=O	67.6
C-S	C[S]=O + [CH]=CCC=O	64.4
C-S	methyl radical, [CH3] + O=CCC=C[S]=O	51.4

**CSC(C=O)C=CC#N**

bond	radicals formed	bond dissociation enthalpy (kcal/mol)
C-C	[CH]=CC(C=O)SC + [C]#N	132.4
C-H	CSC([C]=CC#N)C=O + hydrogen atom, [H]	110.5
C-H	CSC(C=O)C=[C]C#N + hydrogen atom, [H]	107.5
C-H	[CH2]SC(C=O)C=CC#N + hydrogen atom, [H]	95.0
C-H	CSC([C]=O)C=CC#N + hydrogen atom, [H]	91.2
C-C	CS[CH]C=O + [CH]=CC#N	86.0
C-S	methyl radical, [CH3] + N#CC=CC([S])C=O	75.4
C-H	CS[C](C=O)C=CC#N + hydrogen atom, [H]	74.7
C-C	CS[CH]C=CC#N + formyl radical, [CH]=O	60.3
C-S	C[S] + N#CC=C[CH]C=O	52.4

**N#CC=CC(S)C=O**

bond	radicals formed	bond dissociation enthalpy (kcal/mol)
C-C	[C]#N + [CH]=CC(S)C=O	133.1
C-H	N#CC=[C]C(S)C=O + hydrogen atom, [H]	111.7
C-H	N#C[C]=CC(S)C=O + hydrogen atom, [H]	107.9
C-H	N#CC=CC(S)[C]=O + hydrogen atom, [H]	91.3
S-H	N#CC=CC([S])C=O + hydrogen atom, [H]	88.0
C-C	[CH]=CC#N + O=C[CH]S	83.7
C-H	N#CC=C[C](S)C=O + hydrogen atom, [H]	74.4
C-C	N#CC=C[CH]S + formyl radical, [CH]=O	61.0
C-S	N#CC=C[CH]C=O + sulfanyl radical, [SH]	53.2

**NC(=O)C=CCC=O**

bond	radicals formed	bond dissociation enthalpy (kcal/mol)
N-H	[NH]C(=O)C=CCC=O + hydrogen atom, [H]	111.8
C-H	NC(=O)[C]=CCC=O + hydrogen atom, [H]	109.8
C-H	NC(=O)C=[C]CC=O + hydrogen atom, [H]	108.4
C-C	N[C]=O + [CH]=CCC=O	99.8
C-N	amino radical, [NH2] + O=[C]C=CCC=O	98.6
C-C	[CH]=CC(N)=O + [CH2]C=O	94.0
C-H	NC(=O)C=CC[C]=O + hydrogen atom, [H]	90.2
C-H	NC(=O)C=C[CH]C=O + hydrogen atom, [H]	80.1
C-C	[CH2]C=CC(N)=O + formyl radical, [CH]=O	66.6

**NC=CC(C=O)C(=O)O**

bond	radicals formed	bond dissociation enthalpy (kcal/mol)
C-H	NC=[C]C(C=O)C(=O)O + hydrogen atom, [H]	113.4
C-O	NC=CC([C]=O)C=O + hydroxyl radical, [OH]	109.3
C-H	N[C]=CC(C=O)C(=O)O + hydrogen atom, [H]	107.0
C-N	amino radical, [NH2] + [CH]=CC(C=O)C(=O)O	106.6
C-C	[CH]=CN + O=C[CH]C(=O)O	94.7
C-H	NC=CC([C]=O)C(=O)O + hydrogen atom, [H]	91.2
N-H	[NH]C=CC(C=O)C(=O)O + hydrogen atom, [H]	89.5
C-H	NC=C[C](C=O)C(=O)O + hydrogen atom, [H]	66.9
C-C	NC=C[CH]C=O + O=[C]O	62.1
C-C	NC=C[CH]C(=O)O + formyl radical, [CH]=O	56.6

**NC=CC(C=O)C1CC1**

bond	radicals formed	bond dissociation enthalpy (kcal/mol)
C-H	NC=[C]C(C=O)C1CC1 + hydrogen atom, [H]	112.2
C-H	NC=CC(C=O)C1[CH]C1 + hydrogen atom, [H]	108.6
C-H	N[C]=CC(C=O)C1CC1 + hydrogen atom, [H]	107.8
C-H	NC=CC(C=O)[C]1CC1 + hydrogen atom, [H]	106.1
C-N	amino radical, [NH2] + [CH]=CC(C=O)C1CC1	104.6
N-H	[NH]C=CC(C=O)C1CC1 + hydrogen atom, [H]	90.4
C-H	NC=CC([C]=O)C1CC1 + hydrogen atom, [H]	90.2
C-C	[CH]=CN + O=C[CH]C1CC1	90.1
C-H	NC=C[C](C=O)C1CC1 + hydrogen atom, [H]	75.1
C-C	NC=C[CH]C=O + [CH]1CC1	69.7
C-C	NC=C[CH]C1CC1 + formyl radical, [CH]=O	67.2

**O=CC(C=CO)CO**

bond	radicals formed	bond dissociation enthalpy (kcal/mol)
C-O	[CH]=CC(C=O)CO + hydroxyl radical, [OH]	113.1
C-H	O=CC([C]=CO)CO + hydrogen atom, [H]	111.0
C-H	O=CC(C=[C]O)CO + hydrogen atom, [H]	109.4
O-H	[O]CC(C=O)C=CO + hydrogen atom, [H]	108.8
C-O	[CH2]C(C=O)C=CO + hydroxyl radical, [OH]	97.9
C-C	O=C[CH]CO + [CH]=CO	97.5
C-H	O=CC([CH]O)C=CO + hydrogen atom, [H]	97.0
C-H	O=[C]C(C=CO)CO + hydrogen atom, [H]	91.2
O-H	[O]C=CC(C=O)CO + hydrogen atom, [H]	88.7
C-H	O=C[C](C=CO)CO + hydrogen atom, [H]	74.7
C-C	formyl radical, [CH]=O + OC=C[CH]CO	68.9
C-C	O=C[CH]C=CO + [CH2]O	60.5

**O=CC(F)C=CC(=O)O**

bond	radicals formed	bond dissociation enthalpy (kcal/mol)
C-H	O=CC(F)C=[C]C(=O)O + hydrogen atom, [H]	113.5
C-H	O=CC(F)[C]=CC(=O)O + hydrogen atom, [H]	112.2
O-H	[O]C(=O)C=CC(F)C=O + hydrogen atom, [H]	110.3
C-O	O=[C]C=CC(F)C=O + hydroxyl radical, [OH]	109.3
C-C	[CH]=CC(F)C=O + O=[C]O	105.0
C-C	O=C[CH]F + [CH]=CC(=O)O	92.4
C-F	O=C[CH]C=CC(=O)O + fluorine atom, [F]	90.7
C-H	O=[C]C(F)C=CC(=O)O + hydrogen atom, [H]	90.0
C-H	O=C[C](F)C=CC(=O)O + hydrogen atom, [H]	76.5
C-C	formyl radical, [CH]=O + O=C(O)C=C[CH]F	63.0